Computed heats of reaction (gas phase, 298.15 K, from a machine-learned potential, ±0.6 kcal/mol)

| reaction | type | heat of reaction (kcal/mol) |
| --- | --- | --- |
| Nc1ccc(N)cc1 + O[N+](=O)[O-] -> Nc1ccc(N)c([N+](=O)[O-])c1 + O | nitration of the aromatic ring with nitric acid | -32.7 |
| Nc1ccc(N)cc1 + ClCl -> Nc1ccc(N)c(Cl)c1 + Cl | chlorination of the aromatic ring | -30.7 |